**Proton affinities (computed, gas phase, 298.15 K, from a machine-learned potential, ±0.02 eV)**

COC(O)c1nnon1

{"ion_formed": "COC(O)c1non[nH+]1", "atom": "N", "proton_affinity_ev": 7.965}
{"ion_formed": "C[OH+]C(O)c1nnon1", "atom": "O", "proton_affinity_ev": 7.825}
{"ion_formed": "COC(O)c1nno[nH+]1", "atom": "N", "proton_affinity_ev": 7.797}
{"ion_formed": "COC(O)c1n[nH+]on1", "atom": "N", "proton_affinity_ev": 7.358}

CC(=O)NC(CO)CCN

{"ion_formed": "CC(=O)NC(CO)CC[NH3+]", "atom": "N", "proton_affinity_ev": 10.198}
{"ion_formed": "CC(=[OH+])NC(CO)CCN", "atom": "O", "proton_affinity_ev": 9.746}

CN(c1ccc(NC(=O)C2CCCCC2)nn1)C(C)(C)C

{"ion_formed": "CN(c1ccc(NC(=O)C2CCCCC2)[nH+]n1)C(C)(C)C", "atom": "N", "proton_affinity_ev": 10.375}
{"ion_formed": "CN(c1ccc(NC(=O)C2CCCCC2)n[nH+]1)C(C)(C)C", "atom": "N", "proton_affinity_ev": 10.274}
{"ion_formed": "C[NH+](c1ccc(NC(=O)C2CCCCC2)nn1)C(C)(C)C", "atom": "N", "proton_affinity_ev": 10.056}

COCc1ccc(C(F)(F)F)cc1

{"ion_formed": "C[OH+]Cc1ccc(C(F)(F)F)cc1", "atom": "O", "proton_affinity_ev": 8.322}

CC(C)c1ccc2ccc(C=O)cc2n1

{"ion_formed": "CC(C)c1ccc2ccc(C=O)cc2[nH+]1", "atom": "N", "proton_affinity_ev": 9.871}
{"ion_formed": "CC(C)c1ccc2ccc(C=[OH+])cc2n1", "atom": "O", "proton_affinity_ev": 8.862}

CC(=O)Oc1ccc(ON=O)cc1

{"ion_formed": "CC(=O)[OH+]c1ccc(ON=O)cc1", "atom": "O", "proton_affinity_ev": 7.827}

COC(=O)C1CCCCC1(O)B(O)O

{"ion_formed": "COC(=[OH+])C1CCCCC1(O)B(O)O", "atom": "O", "proton_affinity_ev": 9.000}
{"ion_formed": "COC(=O)C1CCCCC1([OH2+])B(O)O", "atom": "O", "proton_affinity_ev": 8.808}
{"ion_formed": "C[OH+]C(=O)C1CCCCC1(O)B(O)O", "atom": "O", "proton_affinity_ev": 8.125}

CN(C)c1nn[nH]n1

{"ion_formed": "CN(C)c1n[nH]n[nH+]1", "atom": "N", "proton_affinity_ev": 9.269}
{"ion_formed": "C[NH+](C)c1nn[nH]n1", "atom": "N", "proton_affinity_ev": 9.064}
{"ion_formed": "CN(C)c1nn[nH][nH+]1", "atom": "N", "proton_affinity_ev": 8.782}
{"ion_formed": "CN(C)c1n[nH][nH+]n1", "atom": "N", "proton_affinity_ev": 8.563}

N#Cc1cc(-c2ccccc2)ccc1S

{"ion_formed": "[NH+]#Cc1cc(-c2ccccc2)ccc1S", "atom": "N", "proton_affinity_ev": 8.496}
{"ion_formed": "N#Cc1cc(-c2ccccc2)ccc1[SH2+]", "atom": "S", "proton_affinity_ev": 8.032}

CCC1CSCS1

{"ion_formed": "CCC1CSC[SH+]1", "atom": "S", "proton_affinity_ev": 8.715}
{"ion_formed": "CCC1C[SH+]CS1", "atom": "S", "proton_affinity_ev": 8.586}